# Computed reaction enthalpies from bond strengths (gas phase, 298.15 K, bond dissociation enthalpies in kcal/mol, from a machine-learned potential, ±0.5 kcal/mol)

N#CC(=O)C=CC(O)C(F)F + O (water) -> OC(O)C(F)F + C=CC(=O)C#N
Broken: C-C in N#CC(=O)C=CC(O)C(F)F 100.0, O-H in O (water) 118.6
Formed: C-O in OC(O)C(F)F 98.8, C-H in C=CC(=O)C#N 112.4
ΔH = 218.6 - 211.2 = 7.4 kcal/mol

N#CC(=O)C=CC(O)CF + ClCl (chlorine) -> N#CC(=O)C=CC(O)C(F)Cl + Cl (hydrogen chloride)
Broken: C-H in N#CC(=O)C=CC(O)CF 101.5, Cl-Cl in ClCl (chlorine) 57.8
Formed: C-Cl in N#CC(=O)C=CC(O)C(F)Cl 84.9, H-Cl in Cl (hydrogen chloride) 103.0
ΔH = 159.3 - 187.9 = -28.6 kcal/mol